# Geometry, calculated (isolated molecules, Å, at the energy minimum)

44
C17H23BrN2O
C -1.121 2.310 3.118
H 0.828 -1.593 3.241
O -1.802 1.667 -5.559
N 0.442 1.496 -5.375
C -1.354 1.292 -0.586
C -1.936 2.272 -1.385
C -0.135 2.108 3.990
H 1.976 0.046 -0.249
H -0.327 2.007 5.048
C -1.751 2.295 -2.756
H 0.895 2.042 3.662
C -1.633 1.282 0.892
H 2.094 -2.532 -0.702
H -2.710 1.381 1.047
C 1.069 -3.834 0.750
C 0.670 -2.023 2.252
H 1.440 -4.840 0.562
H 0.143 -3.707 0.185
H 0.259 -1.498 -0.993
H 1.664 -3.862 2.820
H 0.141 2.419 1.409
H 0.529 1.489 -6.375
C -0.818 1.479 -4.869
H 1.218 1.178 -4.826
H -1.319 3.377 1.279
C 0.803 -3.546 2.226
C -0.944 1.343 -3.376
C 1.697 -1.508 1.221
H -0.076 -4.057 2.614
H -0.333 -1.747 1.923
H 0.884 0.470 1.068
H -2.144 2.366 3.478
H 3.083 -3.078 0.633
H -1.337 0.324 1.315
N 0.003 -0.723 -0.397
C 2.079 -2.747 0.368
H -2.234 3.037 -3.375
C -0.352 0.367 -2.577
C 1.176 -0.339 0.398
Br 0.696 -1.015 -3.369
H -2.573 3.014 -0.921
C -0.546 0.309 -1.185
H 2.586 -1.145 1.738
C -0.926 2.423 1.639

Structure: C=CCCc1ccc(C(N)=O)c(Br)c1NCC1CCCC1

30
C11H14N4O
N 0.350 2.134 1.152
H 0.633 0.911 -1.470
H 0.005 -3.882 -0.397
C -1.765 0.018 -0.098
C -0.259 1.772 2.329
H -0.214 3.503 -0.387
C -0.465 3.048 0.557
N -2.138 -2.207 -0.188
C 1.511 -1.048 -1.714
H -2.165 2.492 3.155
C -0.599 -0.575 -0.538
H 1.847 -2.318 -0.019
H 2.535 -0.695 -1.834
N -2.641 -0.988 0.095
H 2.362 1.688 1.392
C 1.484 -2.421 -1.043
H 1.060 -1.115 -2.707
H -0.202 -3.318 -2.045
H 1.861 2.243 -0.226
C 1.595 1.610 0.626
C 0.737 -0.017 -0.900
C -0.893 -1.956 -0.575
C -1.417 2.496 2.383
H 0.172 1.037 2.984
O 1.533 0.269 0.273
C 0.069 -3.001 -1.035
H -2.031 1.044 0.096
H -3.585 -0.916 0.424
N -1.541 3.294 1.267
H 2.161 -3.100 -1.560

Structure: c1cn(CO[C@H]2CCCc3n[nH]cc32)cn1

32
C9H20O2S
H 0.637 0.173 -2.452
C 1.544 -1.118 -0.350
H 1.980 4.338 -0.053
C 0.206 -0.371 -0.401
H -0.466 -1.186 -2.291
H -1.035 0.464 -2.004
C -0.903 -1.143 0.406
H -0.859 -0.032 2.294
H 0.603 3.834 0.960
H -2.366 0.484 0.234
H 0.329 -1.339 2.206
O 2.454 1.793 -1.208
S 1.193 2.273 -0.717
H 2.327 -0.506 -0.791
H -0.560 1.465 0.532
C 1.533 3.514 0.498
H -0.003 -3.133 0.416
H 1.836 -1.359 0.673
C -0.679 -1.039 1.919
C -0.897 -2.633 0.047
H 2.233 3.125 1.231
H -1.760 -3.115 0.507
H -2.602 -0.822 -0.925
H -3.026 -1.057 0.767
H 1.485 -2.048 -0.913
C -0.198 -0.218 -1.872
H -1.377 -1.703 2.432
C -2.300 -0.596 0.096
C 0.394 1.012 0.262
H -0.963 -2.798 -1.028
H 1.002 0.917 1.163
O 0.239 2.825 -1.637

Structure: CC(C)(C)C(C)(C)CS(C)(=O)=O

29
C13H11FN2O2
C 4.125 -3.631 0.302
C -2.644 2.358 0.629
C 1.918 -2.133 0.198
O -0.319 1.851 -1.219
C 0.835 -0.123 -0.554
H -1.763 2.597 1.208
C -3.366 3.523 0.013
H -3.737 4.195 0.785
H 2.045 1.228 -1.705
C 1.950 -3.375 0.874
C -3.424 1.129 1.114
H -2.697 4.079 -0.641
H 1.057 -3.742 1.370
C 2.040 0.284 -1.180
N 3.025 -4.122 0.936
H -3.079 0.618 2.000
C 0.770 -1.316 0.124
F -3.169 0.958 -1.298
C -2.570 1.070 -0.089
C 3.161 -0.499 -1.119
H 4.088 -0.207 -1.590
C -0.331 0.789 -0.660
H -4.212 3.184 -0.582
H -4.491 1.129 0.943
O -1.429 0.278 -0.032
C 3.120 -1.730 -0.422
N 4.237 -2.506 -0.359
H 5.008 -4.255 0.358
H -0.149 -1.633 0.597

Structure: C[C@H]1C[C@]1(F)OC(=O)c1ccc2ncncc2c1